Computed enthalpies of isomers of C7H10N2O5 (gas phase, 298.15 K, from a machine-learned potential, ±0.6 kcal/mol):

isomer: relative enthalpy (kcal/mol)
COC(=O)N1CC[C@H]([N+](=O)[O-])CC1=O: 0.0
COC(=O)[C@H]1CCN([N+](=O)[O-])C(=O)C1: 20.9
CC(=O)ON1CC[C@H]([N+](=O)[O-])CC1=O: 29.4